## Enthalpies of isomers of C12H13FN6O2 (calculated, isolated molecules, 298.15 K, ±0.04 eV)

isomer                                        ΔH relative to the lowest isomer listed (eV)
C#Cc1nc([C@@H](C)c2ncnc(N)c2[C@@H](O)F)nn1CO  0.000
CN(C)Cc1cc(O)cc(C(=O)c2c(N)nnnc2F)n1          0.494
O=CNN(Cc1nnc(F)o1)C[C@@H]1CCc2nccnc21         0.801
CCOc1nc(C(=O)c2nncc(F)n2)nnc1C(C)C            1.153
CC(C)c1c(OC#Cc2nnno2)nc(F)nc1N(C)C            3.175